Electron affinities of radicals (computed, gas phase, 298.15 K, machine-learned potential, ±0.4 kcal/mol):

{"radical": "[NH]C1C=CCC=C1", "anion": "[NH-]C1C=CCC=C1", "electron_affinity_kcal_per_mol": 24.7}